Geometry (computed, gas phase, Å, at the energy minimum)

36
C12H14FN3O5S
C 0.112 -1.862 -0.199
H 0.904 1.792 2.646
O 0.562 -0.827 -0.940
H -1.703 -2.032 2.385
O 3.386 0.852 -2.098
O 0.497 -0.581 2.177
C 2.435 0.549 -1.427
C 1.931 -0.865 -1.287
H -4.039 -1.344 0.324
C -1.706 -2.558 1.435
C 2.821 4.707 -1.064
C 1.742 4.805 -0.238
H -3.767 -3.154 1.929
C -2.318 -1.940 -0.842
F -2.945 -4.421 0.618
H -1.973 -2.834 -1.363
C 1.955 2.744 -0.678
H -2.416 -1.131 -1.563
H 3.491 5.440 -1.472
S -1.567 0.145 0.702
H 2.093 -1.380 -2.231
H -4.343 -2.788 -0.656
O 0.741 -2.867 -0.022
H -0.108 2.367 1.421
N 0.053 1.657 2.123
C -0.158 0.360 1.779
C -3.088 -3.108 1.081
N 1.198 3.556 0.003
C -1.307 -1.612 0.282
H -0.998 -3.381 1.502
O 1.708 1.405 -0.679
N 2.953 3.362 -1.344
H 1.318 5.689 0.201
H 3.624 2.888 -1.923
H 2.508 -1.373 -0.512
C -3.595 -2.260 -0.070
SMILES: NC(=O)S[C@]1(C(=O)OCC(=O)Oc2ncc[nH]2)CC[C@@H](F)C1

29
C12H15NO
H 3.258 -2.822 2.894
H 0.971 1.905 2.163
C -3.515 -0.905 -4.198
H 0.806 -0.275 3.375
C -0.822 0.798 -1.414
H 0.883 -0.515 0.303
H -2.570 1.647 -0.507
C -0.357 -0.009 -2.454
H 0.706 -0.192 -2.550
C 1.406 0.996 1.740
H -0.481 0.104 1.214
N -4.252 -1.360 -4.968
H 2.355 0.546 3.623
H 1.061 1.659 -0.911
O 2.406 -1.072 2.351
C -2.603 -0.337 -3.249
C 2.726 -1.998 3.361
C -1.232 -0.575 -3.368
C 1.728 0.049 2.873
C 0.450 0.396 0.719
C -2.195 1.021 -1.306
H 3.366 -1.544 4.124
H 2.339 1.283 1.250
H -0.293 2.290 0.012
C -3.085 0.462 -2.212
H 1.823 -2.382 3.846
H -4.146 0.645 -2.127
C 0.133 1.377 -0.410
H -0.865 -1.192 -4.174
SMILES: COCCCCc1ccc(C#N)cc1

27
C12H12O3
H -0.999 2.254 1.104
H 0.644 -2.683 -1.930
H 0.475 -1.629 2.133
C 1.335 -0.053 -2.790
O 1.230 -0.819 -0.041
C -0.131 -0.770 2.383
C 0.098 -2.298 -2.792
C -0.952 1.419 1.788
C 0.026 -0.804 -2.674
H -0.406 1.578 -1.025
H -2.282 2.333 3.199
C -0.855 -0.721 3.564
O -1.022 -0.213 -2.517
C 0.611 0.195 0.226
H 2.169 -0.704 -2.528
C 0.621 1.386 -0.707
O 2.257 2.062 -2.275
H 0.657 -2.578 -3.685
C -0.176 0.300 1.487
H -2.196 0.435 4.780
C 1.468 1.204 -1.949
H -0.817 -1.551 4.256
C -1.679 1.466 2.972
H -0.901 -2.721 -2.823
H 0.987 2.269 -0.183
H 1.468 0.243 -3.832
C -1.631 0.398 3.859
SMILES: CC(=O)CC(=O)CC(=O)c1ccccc1

27
C7H16NO2P
O 2.698 -0.233 0.942
H -0.005 -1.473 -1.940
C 0.021 -0.850 1.473
H -3.367 -1.803 -1.054
P -2.015 0.034 -0.220
H -0.528 1.900 -0.751
H -1.061 -2.116 0.173
N 0.643 0.460 1.580
H -0.828 0.933 -2.207
O 1.456 -2.160 -0.724
H 0.787 -1.592 1.689
H 3.214 2.033 2.338
H -2.282 -1.220 -2.332
C 0.463 -1.194 -0.996
C 1.955 0.663 1.326
H 0.922 -0.211 -1.134
H 1.683 2.766 1.823
H 2.088 -1.731 -0.131
H -2.077 2.020 -1.581
H 0.088 1.235 1.893
H -0.748 -0.914 2.241
H -3.729 -0.297 -1.895
C 2.466 2.063 1.548
C -1.279 1.333 -1.300
H 2.956 2.402 0.639
C -2.922 -0.916 -1.503
C -0.596 -1.127 0.102
SMILES: CC(=O)NC[C@H](CO)P(C)C

40
C11H22N2O3SSi
H -0.430 2.002 3.042
H -3.155 0.067 1.547
H 1.760 3.012 1.165
O 1.100 -2.294 2.632
C -0.296 -2.618 -1.511
H -2.551 -3.290 0.678
C 0.491 1.882 2.464
H 0.553 -0.961 -3.577
C -2.664 -0.009 0.575
C -1.803 -2.841 1.333
O 2.238 -0.894 1.426
N 0.342 1.725 -2.920
H 0.931 3.978 2.397
C 0.474 -0.248 -1.534
C -0.017 -0.396 1.917
S 1.719 1.444 3.722
C -0.302 -1.402 -0.945
C -0.386 0.991 -1.865
H -2.261 -2.701 2.313
H 2.761 1.392 2.882
H -2.345 0.986 0.273
H 0.251 -2.827 -2.423
H -1.375 0.683 -2.216
H 1.758 1.037 -4.331
H 2.099 -1.120 -2.719
H -0.247 1.809 -3.734
H -0.519 1.616 -0.982
H -0.414 -0.413 2.934
C 1.533 0.934 -3.271
O 0.283 0.879 1.471
C 0.826 3.145 1.708
N 1.233 -1.249 2.012
H -3.406 -0.362 -0.144
H -0.974 -3.538 1.449
H 1.214 0.062 -0.789
H 0.037 3.364 0.989
H 2.394 1.305 -2.711
H -0.831 -3.452 -1.075
Si -1.237 -1.204 0.660
C 1.216 -0.494 -2.844
SMILES: C=C([C@H]1CCNC1)[Si](C)(C)[C@H](O[C@H](C)S)[N+](=O)[O-]

40
C11H22N2O3SSi
H -2.060 0.946 -2.411
H -1.986 2.816 1.420
C -2.434 2.279 0.585
H 2.733 2.199 -1.524
H 3.709 0.945 -3.445
C 0.074 -3.230 2.441
S 1.502 2.910 -3.387
H 0.736 -1.093 -0.028
C 0.096 -1.417 0.794
H -1.867 0.713 2.762
H 0.930 2.039 -4.228
O 0.746 2.938 1.389
H -3.373 1.834 0.919
H -2.901 -0.277 -1.452
Si -1.284 0.978 -0.073
C 0.358 1.837 -0.615
C -0.787 -0.265 1.222
C 2.870 0.539 -2.887
C 2.097 1.650 -2.221
H -0.201 -3.128 3.490
N -1.140 -3.299 1.612
H -1.244 -0.563 -2.004
O 1.032 1.028 -1.509
H 1.875 -2.405 1.523
C -0.784 -2.618 0.373
C 0.929 -2.043 1.924
H -0.194 -3.297 -0.248
H -1.677 -2.337 -0.183
H 0.171 2.838 -1.015
N 1.195 2.096 0.624
H 0.626 -4.164 2.338
H 2.220 -0.005 -3.572
O 2.206 1.443 0.803
H -2.667 3.003 -0.197
H -1.867 -2.757 2.063
H -0.898 -0.755 3.292
H 3.234 -0.151 -2.128
C -1.933 0.194 -1.631
H 1.164 -1.319 2.701
C -1.209 -0.100 2.485
SMILES: C=C([C@H]1CCNC1)[Si](C)(C)[C@H](O[C@@H](C)S)[N+](=O)[O-]